**Bond dissociation enthalpies, calculated (isolated molecules, 298.15 K, ±0.03 eV)**

CC(=O)C(CN(C)C)(c1ccccn1)c1nnns1

bond: radicals formed, bond dissociation enthalpy (eV)
C-C: [CH3] (methyl radical) + CN(C)CC([C]=O)(c1ccccn1)c1nnns1, 3.805
C-C: C[C]=O (acetyl radical) + CN(C)C[C](c1ccccn1)c1nnns1, 2.629
C-C: CC(=O)[C](c1ccccn1)c1nnns1 + [CH2]N(C)C, 2.708
C-N: [CH2]C(C(C)=O)(c1ccccn1)c1nnns1 + C[N]C, 3.558
C-N: C[N]CC(C(C)=O)(c1ccccn1)c1nnns1 + [CH3] (methyl radical), 3.374
C-C: CC(=O)[C](CN(C)C)c1nnns1 + [c]1ccccn1, 3.530
C-C: CC(=O)[C](CN(C)C)c1ccccn1 + [c]1nnns1, 4.142
C-H: [CH2]C(=O)C(CN(C)C)(c1ccccn1)c1nnns1 + [H] (hydrogen atom), 4.219
C-H: CC(=O)C([CH]N(C)C)(c1ccccn1)c1nnns1 + [H] (hydrogen atom), 3.986
C-H: [CH2]N(C)CC(C(C)=O)(c1ccccn1)c1nnns1 + [H] (hydrogen atom), 3.995
C-H: CC(=O)C(CN(C)C)(c1[c]cccn1)c1nnns1 + [H] (hydrogen atom), 4.906
C-H: CC(=O)C(CN(C)C)(c1c[c]ccn1)c1nnns1 + [H] (hydrogen atom), 4.871
C-H: CC(=O)C(CN(C)C)(c1cc[c]cn1)c1nnns1 + [H] (hydrogen atom), 4.941
C-H: CC(=O)C(CN(C)C)(c1ccc[c]n1)c1nnns1 + [H] (hydrogen atom), 4.662

CC(C)C(NC(=O)c1ccccc1)N(C)C

C-C: [CH3] (methyl radical) + C[CH]C(NC(=O)c1ccccc1)N(C)C, 3.816
C-C: C[CH]C (isopropyl radical) + CN(C)[CH]NC(=O)c1ccccc1, 3.522
C-N: CC(C)[CH]N(C)C + [NH]C(=O)c1ccccc1, 3.926
C-N: CC(C)C([NH])N(C)C + O=[C]c1ccccc1, 4.243
C-C: CC(C)C(N[C]=O)N(C)C + [c]1ccccc1 (phenyl radical), 4.362
C-N: CC(C)[CH]NC(=O)c1ccccc1 + C[N]C, 3.280
C-N: C[N]C(NC(=O)c1ccccc1)C(C)C + [CH3] (methyl radical), 3.432
C-H: [CH2]C(C)C(NC(=O)c1ccccc1)N(C)C + [H] (hydrogen atom), 4.413
C-H: C[C](C)C(NC(=O)c1ccccc1)N(C)C + [H] (hydrogen atom), 4.203
C-H: CC(C)[C](NC(=O)c1ccccc1)N(C)C + [H] (hydrogen atom), 4.124
N-H: CC(C)C([N]C(=O)c1ccccc1)N(C)C + [H] (hydrogen atom), 4.559
C-H: CC(C)C(NC(=O)c1[c]cccc1)N(C)C + [H] (hydrogen atom), 4.914
C-H: CC(C)C(NC(=O)c1c[c]ccc1)N(C)C + [H] (hydrogen atom), 4.888
C-H: CC(C)C(NC(=O)c1cc[c]cc1)N(C)C + [H] (hydrogen atom), 4.894
C-H: [CH2]N(C)C(NC(=O)c1ccccc1)C(C)C + [H] (hydrogen atom), 3.970